Vibrations, computed (isolated molecules, harmonic)

**OC/C=C\C=C\c1cccs1, C9H10OS**

Vibrational wavenumbers, cm⁻¹: 31, 41, 77, 96, 150, 207, 250, 297, 316, 349, 410, 484, 538, 586, 601, 636, 708, 713, 763, 774, 832, 872, 874, 915, 942, 964, 1012, 1024, 1061, 1064, 1099, 1147, 1204, 1232, 1247, 1272, 1301, 1330, 1362, 1383, 1411, 1449, 1475, 1518, 1558, 1652, 1687, 3048, 3097, 3145, 3148, 3166, 3174, 3210, 3227, 3255, 3834
Zero-point energy: 4.539 eV
Entropy at 298.15 K (vibrations below 60 cm^-1 counted as 60): 441.6 J/(mol K)
Rotational constants (GHz): 2.633, 0.364, 0.326

**OCC/C=C\C=C\B(O)O, C6H11BO3**

Vibrational wavenumbers, cm⁻¹: 36, 38, 90, 109, 147, 162, 224, 272, 317, 374, 406, 428, 497, 515, 533, 584, 610, 665, 767, 836, 859, 873, 907, 990, 1005, 1020, 1029, 1037, 1060, 1087, 1138, 1195, 1220, 1261, 1286, 1336, 1350, 1375, 1387, 1415, 1424, 1448, 1494, 1517, 1642, 1689, 3015, 3051, 3102, 3110, 3136, 3144, 3150, 3168, 3807, 3856, 3880
Zero-point energy: 4.716 eV
Entropy at 298.15 K (vibrations below 60 cm^-1 counted as 60): 439.8 J/(mol K)
Rotational constants (GHz): 2.550, 0.547, 0.479

**OCC/C=C/C=C\CF, C7H11FO**

Vibrational wavenumbers, cm⁻¹: 28, 48, 83, 124, 154, 182, 260, 316, 334, 387, 444, 476, 525, 627, 752, 842, 881, 924, 970, 988, 998, 1018, 1037, 1062, 1092, 1120, 1170, 1209, 1228, 1258, 1284, 1311, 1338, 1360, 1382, 1397, 1428, 1456, 1481, 1517, 1520, 1664, 1712, 3007, 3038, 3060, 3094, 3110, 3124, 3131, 3151, 3167, 3180, 3808
Zero-point energy: 4.603 eV
Entropy at 298.15 K (vibrations below 60 cm^-1 counted as 60): 422.5 J/(mol K)
Rotational constants (GHz): 3.226, 0.565, 0.515

**OCC/C=C\C=C/CF, C7H11FO**

Vibrational wavenumbers, cm⁻¹: 27, 40, 70, 125, 157, 216, 252, 333, 347, 401, 431, 535, 574, 715, 755, 809, 860, 891, 918, 987, 1003, 1023, 1028, 1039, 1090, 1106, 1151, 1205, 1233, 1269, 1285, 1301, 1346, 1383, 1392, 1426, 1433, 1478, 1493, 1506, 1519, 1652, 1711, 3009, 3037, 3047, 3078, 3103, 3110, 3149, 3150, 3182, 3228, 3801
Zero-point energy: 4.613 eV
Entropy at 298.15 K (vibrations below 60 cm^-1 counted as 60): 418.7 J/(mol K)
Rotational constants (GHz): 3.472, 0.677, 0.636